# Enthalpies of homolysis (calculated, isolated molecules, 298.15 K, some bonds left out, machine-learned potential, ±0.6 kcal/mol)

## CC(=O)Nc1cccc(NCC(C)(C)C)c1

bond: radicals formed | enthalpy of homolysis (kcal/mol)
C-N: CC(=O)Nc1cccc([NH])c1 + [CH2]C(C)(C)C | 74.3
C-C: [CH2]Nc1cccc(NC(C)=O)c1 + tert-butyl radical (C[C](C)C) | 78.0
C-N: acetyl radical (C[C]=O) + CC(C)(C)CNc1cccc([NH])c1 | 83.2
C-C: C[C](C)CNc1cccc(NC(C)=O)c1 + methyl radical ([CH3]) | 86.8
C-C: methyl radical ([CH3]) + CC(C)(C)CNc1cccc(N[C]=O)c1 | 87.3
N-H: CC(=O)Nc1cccc([N]CC(C)(C)C)c1 + hydrogen atom ([H]) | 87.9
C-H: CC(=O)Nc1cccc(N[CH]C(C)(C)C)c1 + hydrogen atom ([H]) | 91.3
N-H: CC(=O)[N]c1cccc(NCC(C)(C)C)c1 + hydrogen atom ([H]) | 95.5
C-H: [CH2]C(=O)Nc1cccc(NCC(C)(C)C)c1 + hydrogen atom ([H]) | 98.0
C-N: CC(=O)Nc1c[c]ccc1 + CC(C)(C)C[NH] | 100.3
C-H: [CH2]C(C)(C)CNc1cccc(NC(C)=O)c1 + hydrogen atom ([H]) | 102.3
C-N: CC([NH])=O + CC(C)(C)CNc1c[c]ccc1 | 110.3
C-H: CC(=O)Nc1[c]c(NCC(C)(C)C)ccc1 + hydrogen atom ([H]) | 111.7
C-H: CC(=O)Nc1c[c]cc(NCC(C)(C)C)c1 + hydrogen atom ([H]) | 112.4
C-H: CC(=O)Nc1cc[c]c(NCC(C)(C)C)c1 + hydrogen atom ([H]) | 113.2
C-H: CC(=O)Nc1[c]ccc(NCC(C)(C)C)c1 + hydrogen atom ([H]) | 114.2

## COC(=O)c1cscc1Br

C-Br: COC(=O)c1[c]csc1 + bromine atom ([Br]) | 81.4
C-O: methyl radical ([CH3]) + [O]C(=O)c1cscc1Br | 87.3
C-O: methoxy radical (C[O]) + O=[C]c1cscc1Br | 99.2
C-C: CO[C]=O + Brc1[c]csc1 | 108.9
C-H: COC(=O)c1[c]scc1Br + hydrogen atom ([H]) | 118.5
C-H: COC(=O)c1cs[c]c1Br + hydrogen atom ([H]) | 119.4

## NC(Cc1ccccc1)C(=O)NCC(F)(F)F

C-C: N[CH]C(=O)NCC(F)(F)F + benzyl radical ([CH2]c1ccccc1) | 68.1
C-H: N[C](Cc1ccccc1)C(=O)NCC(F)(F)F + hydrogen atom ([H]) | 83.7
C-N: amino radical ([NH2]) + O=C([CH]Cc1ccccc1)NCC(F)(F)F | 84.8
C-C: N[CH]Cc1ccccc1 + O=[C]NCC(F)(F)F | 86.0
C-H: NC([CH]c1ccccc1)C(=O)NCC(F)(F)F + hydrogen atom ([H]) | 91.6
C-C: [CH2]NC(=O)C(N)Cc1ccccc1 + F[C](F)F | 92.9
C-H: NC(Cc1ccccc1)C(=O)N[CH]C(F)(F)F + hydrogen atom ([H]) | 94.5
C-N: NC([C]=O)Cc1ccccc1 + [NH]CC(F)(F)F | 100.5
C-N: [NH]C(=O)C(N)Cc1ccccc1 + [CH2]C(F)(F)F | 101.2
N-H: [NH]C(Cc1ccccc1)C(=O)NCC(F)(F)F + hydrogen atom ([H]) | 101.8
C-C: [CH2]C(N)C(=O)NCC(F)(F)F + phenyl radical ([c]1ccccc1) | 105.4
N-H: NC(Cc1ccccc1)C(=O)[N]CC(F)(F)F + hydrogen atom ([H]) | 110.3
C-H: NC(Cc1c[c]ccc1)C(=O)NCC(F)(F)F + hydrogen atom ([H]) | 112.8
C-H: NC(Cc1cc[c]cc1)C(=O)NCC(F)(F)F + hydrogen atom ([H]) | 112.9
C-H: NC(Cc1[c]cccc1)C(=O)NCC(F)(F)F + hydrogen atom ([H]) | 113.5
C-F: NC(Cc1ccccc1)C(=O)NC[C](F)F + fluorine atom ([F]) | 127.9

## COC(=O)CC=CC(=O)CC=O

C-C: COC(=O)CC=C[C]=O + [CH2]C=O | 75.5
C-C: CO[C]=O + [CH2]C=CC(=O)CC=O | 75.8
C-C: [CH2]C(=O)C=CCC(=O)OC + formyl radical ([CH]=O) | 76.6
C-H: COC(=O)[CH]C=CC(=O)CC=O + hydrogen atom ([H]) | 81.6
C-O: methyl radical ([CH3]) + [O]C(=O)CC=CC(=O)CC=O | 89.0
C-H: COC(=O)CC=CC(=O)C[C]=O + hydrogen atom ([H]) | 90.0
C-H: COC(=O)CC=CC(=O)[CH]C=O + hydrogen atom ([H]) | 90.2
C-C: [CH2]C(=O)OC + [CH]=CC(=O)CC=O | 97.6
C-C: [CH]=CCC(=O)OC + O=[C]CC=O | 97.7
C-H: [CH2]OC(=O)CC=CC(=O)CC=O + hydrogen atom ([H]) | 99.7
C-O: methoxy radical (C[O]) + O=[C]CC=CC(=O)CC=O | 100.7
C-H: COC(=O)C[C]=CC(=O)CC=O + hydrogen atom ([H]) | 109.8
C-H: COC(=O)CC=[C]C(=O)CC=O + hydrogen atom ([H]) | 110.0

## CS(=O)(=O)c1cccc(COc2ccnnn2)c1

C-O: [CH2]c1cccc(S(C)(=O)=O)c1 + [O]c1ccnnn1 | 61.9
C-S: methyl radical ([CH3]) + O=[S](=O)c1cccc(COc2ccnnn2)c1 | 72.5
C-S: C[S](=O)=O + [c]1cccc(COc2ccnnn2)c1 | 83.7
C-H: CS(=O)(=O)c1cccc([CH]Oc2ccnnn2)c1 + hydrogen atom ([H]) | 87.5
C-C: CS(=O)(=O)c1c[c]ccc1 + [CH2]Oc1ccnnn1 | 103.5
C-H: [CH2]S(=O)(=O)c1cccc(COc2ccnnn2)c1 + hydrogen atom ([H]) | 104.5
C-O: CS(=O)(=O)c1cccc(C[O])c1 + [c]1ccnnn1 | 106.3
C-H: CS(=O)(=O)c1cccc(COc2c[c]nnn2)c1 + hydrogen atom ([H]) | 109.3
C-H: CS(=O)(=O)c1cccc(COc2[c]cnnn2)c1 + hydrogen atom ([H]) | 113.1
C-H: CS(=O)(=O)c1cc[c]c(COc2ccnnn2)c1 + hydrogen atom ([H]) | 113.2
C-H: CS(=O)(=O)c1c[c]cc(COc2ccnnn2)c1 + hydrogen atom ([H]) | 113.3
C-H: CS(=O)(=O)c1[c]c(COc2ccnnn2)ccc1 + hydrogen atom ([H]) | 114.6
C-H: CS(=O)(=O)c1[c]ccc(COc2ccnnn2)c1 + hydrogen atom ([H]) | 115.2

## OCc1ccc2cccc(C3CC3)c2c1

C-O: hydroxyl radical ([OH]) + [CH2]c1ccc2cccc(C3CC3)c2c1 | 80.7
C-H: O[CH]c1ccc2cccc(C3CC3)c2c1 + hydrogen atom ([H]) | 82.4
C-H: OCc1ccc2cccc([C]3CC3)c2c1 + hydrogen atom ([H]) | 95.3
C-C: [CH2]O + [c]1ccc2cccc(C3CC3)c2c1 | 99.6
O-H: [O]Cc1ccc2cccc(C3CC3)c2c1 + hydrogen atom ([H]) | 105.1
C-H: OCc1ccc2cccc(C3[CH]C3)c2c1 + hydrogen atom ([H]) | 108.7
C-C: OCc1ccc2ccc[c]c2c1 + [CH]1CC1 | 112.4
C-H: OCc1ccc2cc[c]c(C3CC3)c2c1 + hydrogen atom ([H]) | 112.6
C-H: OCc1ccc2c[c]cc(C3CC3)c2c1 + hydrogen atom ([H]) | 112.6
C-H: OCc1[c]c2c(C3CC3)cccc2cc1 + hydrogen atom ([H]) | 112.7
C-H: OCc1c[c]c2cccc(C3CC3)c2c1 + hydrogen atom ([H]) | 112.9
C-H: OCc1ccc2[c]ccc(C3CC3)c2c1 + hydrogen atom ([H]) | 113.2
C-H: OCc1[c]cc2cccc(C3CC3)c2c1 + hydrogen atom ([H]) | 113.4

## O=C(O)C1CCSN1

N-H: O=C(O)C1CCS[N]1 + hydrogen atom ([H]) | 78.4
C-H: O=C(O)[C]1CCSN1 + hydrogen atom ([H]) | 82.1
C-C: O=[C]O + [CH]1CCSN1 | 86.9
C-H: O=C(O)C1C[CH]SN1 + hydrogen atom ([H]) | 91.5
C-H: O=C(O)C1[CH]CSN1 + hydrogen atom ([H]) | 98.1
C-O: O=[C]C1CCSN1 + hydroxyl radical ([OH]) | 109.9

## C=CCC(=O)OCBr

C-Br: [CH2]OC(=O)CC=C + bromine atom ([Br]) | 66.3
C-C: allyl radical ([CH2]C=C) + O=[C]OCBr | 77.8
C-H: C=C[CH]C(=O)OCBr + hydrogen atom ([H]) | 80.9
C-O: C=CCC([O])=O + [CH2]Br | 85.1
C-C: vinyl radical ([CH]=C) + [CH2]C(=O)OCBr | 94.3
C-O: C=CC[C]=O + [O]CBr | 94.5
C-H: C=CCC(=O)O[CH]Br + hydrogen atom ([H]) | 97.7
C-H: C=[C]CC(=O)OCBr + hydrogen atom ([H]) | 107.4
C-H: [CH]=CCC(=O)OCBr + hydrogen atom ([H]) | 110.4